**Reaction enthalpies from bond strengths (computed, gas phase, 298.15 K, bond dissociation enthalpies in kJ/mol, from a machine-learned potential, ±1.9 kJ/mol)**

COCCCCl + hydrogen peroxide (OO) -> methyl hydroperoxide (COO) + OCCCCl; broken O-C in COCCCCl 363.5, O-O in hydrogen peroxide (OO) 209.5; formed O-O in methyl hydroperoxide (COO) 184.3, C-O in OCCCCl 397.8; ΔH 573.0 - 582.1 = -9.1 kJ/mol